**Enthalpies of homolysis of CC(CCl)OC(=O)COc1ccccc1, computed (isolated molecules, 298.15 K, machine-learned potential, ±0.6 kcal/mol)**

bond  radicals formed                                     enthalpy of homolysis (kcal/mol)
C-C   [CH3] (methyl radical) + O=C(COc1ccccc1)O[CH]CCl    89.2
C-C   C[CH]OC(=O)COc1ccccc1 + [CH2]Cl                     87.6
C-Cl  [CH2]C(C)OC(=O)COc1ccccc1 + [Cl] (chlorine atom)    84.7
C-O   C[CH]CCl + [O]C(=O)COc1ccccc1                       90.2
C-O   CC([O])CCl + O=[C]COc1ccccc1                        100.6
C-C   CC(CCl)O[C]=O + [CH2]Oc1ccccc1                      88.7
C-O   [CH2]C(=O)OC(C)CCl + [O]c1ccccc1 (phenoxy radical)  60.2
C-O   CC(CCl)OC(=O)C[O] + [c]1ccccc1 (phenyl radical)     102.7
C-H   [CH2]C(CCl)OC(=O)COc1ccccc1 + [H] (hydrogen atom)   103.6
C-H   C[C](CCl)OC(=O)COc1ccccc1 + [H] (hydrogen atom)     97.6
C-H   CC([CH]Cl)OC(=O)COc1ccccc1 + [H] (hydrogen atom)    98.0
C-H   CC(CCl)OC(=O)[CH]Oc1ccccc1 + [H] (hydrogen atom)    89.6
C-H   CC(CCl)OC(=O)COc1[c]cccc1 + [H] (hydrogen atom)     112.6
C-H   CC(CCl)OC(=O)COc1c[c]ccc1 + [H] (hydrogen atom)     112.8
C-H   CC(CCl)OC(=O)COc1cc[c]cc1 + [H] (hydrogen atom)     113.4